Computed bond strengths (isolated molecules, 298.15 K, some bonds left out, from a machine-learned potential, ±1.9 kJ/mol)

COC1CCN(F)C1

bond: radicals formed; bond dissociation enthalpy (kJ/mol)
- F-N: COC1CC[N]C1 + fluorine atom ([F]); 293.8
- C-O: methyl radical ([CH3]) + [O]C1CCN(F)C1; 349.0
- C-O: methoxy radical (C[O]) + FN1C[CH]CC1; 355.9
- C-H: CO[C]1CCN(F)C1 + hydrogen atom ([H]); 400.8
- C-H: [CH2]OC1CCN(F)C1 + hydrogen atom ([H]); 401.2
- C-H: COC1[CH]CN(F)C1 + hydrogen atom ([H]); 417.6

COc1cnnnc1

- C-O: methyl radical ([CH3]) + [O]c1cnnnc1; 302.9
- C-H: [CH2]Oc1cnnnc1 + hydrogen atom ([H]); 415.7
- C-O: methoxy radical (C[O]) + [c]1cnnnc1; 424.2
- C-H: COc1[c]nnnc1 + hydrogen atom ([H]); 441.3

FC(F)(F)C1C=CC1

- C-H: FC(F)(F)C1[CH]C=C1 + hydrogen atom ([H]); 384.1
- C-C: F[C](F)F + [CH]1C=CC1; 385.7
- C-H: FC(F)(F)[C]1C=CC1 + hydrogen atom ([H]); 390.2
- C-H: FC(F)(F)C1C=[C]C1 + hydrogen atom ([H]); 472.8
- C-H: FC(F)(F)C1[C]=CC1 + hydrogen atom ([H]); 475.0
- C-F: fluorine atom ([F]) + F[C](F)C1C=CC1; 532.6